## Computed reaction enthalpies from bond strengths (isolated molecules, 298.15 K, bond dissociation enthalpies in kJ/mol, machine-learned potential, ±1.8 kJ/mol)

C=C(C)[SiH3] + ClCl → C=C([SiH3])CCl + Cl; broken C-H in C=C(C)[SiH3] 370, Cl-Cl in ClCl 242; formed C-Cl in C=C([SiH3])CCl 295, H-Cl in Cl 431; ΔH 612 - 726 = -114 kJ/mol